Computed conformers (isolated molecules, atoms numbered as in the SMILES, hydrogens last, ±0.4 kJ/mol)

**C=C[C@@H](S/C=C/C(C)(C)C)[S@](C)=O**

conformer,shape,ΔE (kJ/mol)
1,C1-C2-C3-S4 145°; C2-C3-S4-C5 -160°; C3-S4-C5-C6 136°; C5-C6-C7-C8 124°; C2-C3-S11-C12 -61°,0.0
2,C1-C2-C3-S4 0°; C2-C3-S4-C5 -157°; C3-S4-C5-C6 137°; C5-C6-C7-C8 124°; C2-C3-S11-C12 -69°,0.7
3,C1-C2-C3-S4 118°; C2-C3-S4-C5 50°; C3-S4-C5-C6 -135°; C5-C6-C7-C8 119°; C2-C3-S11-C12 58°,1.2
4,C1-C2-C3-S4 116°; C2-C3-S4-C5 51°; C3-S4-C5-C6 -131°; C5-C6-C7-C8 121°; C2-C3-S11-C12 59°,1.3

**C=C[C@@H](S/C=C/C(C)(C)C)c1ccc(N)cc1**

conformer,shape,ΔE (kJ/mol)
1,C1-C2-C3-S4 111°; C2-C3-S4-C5 -60°; C3-S4-C5-C6 -139°; C5-C6-C7-C8 -125°; C2-C3-C11-C12 120°,0.0
2,C1-C2-C3-S4 112°; C2-C3-S4-C5 -60°; C3-S4-C5-C6 141°; C5-C6-C7-C8 124°; C2-C3-C11-C12 121°,1.7
3,C1-C2-C3-S4 112°; C2-C3-S4-C5 -61°; C3-S4-C5-C6 133°; C5-C6-C7-C8 0°; C2-C3-C11-C12 -60°,1.9
4,C1-C2-C3-S4 -126°; C2-C3-S4-C5 -174°; C3-S4-C5-C6 174°; C5-C6-C7-C8 5°; C2-C3-C11-C12 108°,3.0
5,C1-C2-C3-S4 119°; C2-C3-S4-C5 76°; C3-S4-C5-C6 105°; C5-C6-C7-C8 119°; C2-C3-C11-C12 175°,4.1

**C=C[C@@H](S/C=C/C(C)(C)C)c1ccc(OC)cc1**

conformer,shape,ΔE (kJ/mol)
1,C1-C2-C3-S4 107°; C2-C3-S4-C5 170°; C3-S4-C5-C6 -114°; C5-C6-C7-C8 1°; C2-C3-C11-C12 123°,0.0
2,C1-C2-C3-S4 112°; C2-C3-S4-C5 -61°; C3-S4-C5-C6 -136°; C5-C6-C7-C8 -1°; C2-C3-C11-C12 123°,0.5
3,C1-C2-C3-S4 -128°; C2-C3-S4-C5 -179°; C3-S4-C5-C6 -122°; C5-C6-C7-C8 121°; C2-C3-C11-C12 112°,0.6
4,C1-C2-C3-S4 112°; C2-C3-S4-C5 -61°; C3-S4-C5-C6 142°; C5-C6-C7-C8 2°; C2-C3-C11-C12 -60°,2.1
5,C1-C2-C3-S4 120°; C2-C3-S4-C5 77°; C3-S4-C5-C6 -131°; C5-C6-C7-C8 118°; C2-C3-C11-C12 -5°,3.9

**C=C[C@@H](S/C=C\C(C)(C)C)c1ccc(OC)cc1**

conformer,shape,ΔE (kJ/mol)
1,C1-C2-C3-S4 114°; C2-C3-S4-C5 -62°; C3-S4-C5-C6 -155°; C5-C6-C7-C8 -56°; C2-C3-C11-C12 128°,0.0
2,C1-C2-C3-S4 116°; C2-C3-S4-C5 -60°; C3-S4-C5-C6 159°; C5-C6-C7-C8 177°; C2-C3-C11-C12 -63°,1.2
3,C1-C2-C3-S4 115°; C2-C3-S4-C5 -61°; C3-S4-C5-C6 159°; C5-C6-C7-C8 177°; C2-C3-C11-C12 119°,1.3
4,C1-C2-C3-S4 115°; C2-C3-S4-C5 -62°; C3-S4-C5-C6 -167°; C5-C6-C7-C8 -5°; C2-C3-C11-C12 122°,2.6
5,C1-C2-C3-S4 109°; C2-C3-S4-C5 175°; C3-S4-C5-C6 -174°; C5-C6-C7-C8 -179°; C2-C3-C11-C12 111°,2.7

**C=C[C@@H](S/C=C/C(C)=O)C(C)C**

conformer,shape,ΔE (kJ/mol)
1,C1-C2-C3-S4 113°; C2-C3-S4-C5 -59°; C3-S4-C5-C6 -176°; C5-C6-C7-C8 179°; C2-C3-C10-C11 56°,0.0
2,C1-C2-C3-S4 117°; C2-C3-S4-C5 -62°; C3-S4-C5-C6 -175°; C5-C6-C7-C8 179°; C2-C3-C10-C11 -57°,0.4
3,C1-C2-C3-S4 118°; C2-C3-S4-C5 -63°; C3-S4-C5-C6 -176°; C5-C6-C7-C8 -1°; C2-C3-C10-C11 -57°,1.0
4,C1-C2-C3-S4 117°; C2-C3-S4-C5 -65°; C3-S4-C5-C6 -175°; C5-C6-C7-C8 179°; C2-C3-C10-C11 -65°,2.6
5,C1-C2-C3-S4 118°; C2-C3-S4-C5 -64°; C3-S4-C5-C6 -176°; C5-C6-C7-C8 -1°; C2-C3-C10-C11 169°,3.1

**C=C[C@@H](S/C=C\C(C)=O)C(C)C**

conformer,shape,ΔE (kJ/mol)
1,C1-C2-C3-S4 116°; C2-C3-S4-C5 -62°; C3-S4-C5-C6 -178°; C5-C6-C7-C8 -1°; C2-C3-C10-C11 55°,0.0
2,C1-C2-C3-S4 119°; C2-C3-S4-C5 -64°; C3-S4-C5-C6 -178°; C5-C6-C7-C8 1°; C2-C3-C10-C11 -64°,2.5
3,C1-C2-C3-S4 122°; C2-C3-S4-C5 -166°; C3-S4-C5-C6 -175°; C5-C6-C7-C8 -1°; C2-C3-C10-C11 -52°,5.9
4,C1-C2-C3-S4 111°; C2-C3-S4-C5 68°; C3-S4-C5-C6 177°; C5-C6-C7-C8 0°; C2-C3-C10-C11 57°,8.0